Calculated vibrations of CCc1c(CN)cccc1C(F)(F)F, C10H12F3N (isolated molecules, harmonic)

Vibrational wavenumbers, cm⁻¹: 60, 69, 97, 143, 146, 156, 199, 203, 264, 273, 306, 329, 360, 370, 424, 464, 516, 548, 568, 586, 621, 667, 729, 770, 799, 810, 819, 852, 875, 944, 984, 997, 1008, 1060, 1079, 1090, 1109, 1156, 1170, 1172, 1196, 1205, 1227, 1272, 1283, 1323, 1342, 1352, 1363, 1413, 1430, 1496, 1504, 1509, 1512, 1528, 1542, 1637, 1650, 1656, 3002, 3045, 3086, 3094, 3113, 3131, 3144, 3170, 3203, 3228, 3496, 3585
Zero-point energy: 130.8 kcal/mol
Entropy at 298.15 K (vibrations below 60 cm^-1 counted as 60): 473.7 J/(mol K)
Rotational constants (GHz): 1.027, 0.534, 0.415